Calculated forces (kcal/mol/Å, ±0.2) and positions (Å), distorted molecules. Atoms in the order of the SMILES, hydrogens last

CC(=O)Cc1ccc(C(C)=O)cc1

Energy above the relaxed shape: 10.0 kcal/mol

25
forces, positions
C -0.1 0.5 0.2 3.557 0.706 0.442
C 0.0 0.5 0.1 2.825 -0.131 1.456
O -0.1 -0.1 0.4 2.807 0.142 2.635
C -0.1 -0.7 -0.6 2.068 -1.335 0.918
C 0.8 -0.2 -1.1 0.765 -0.877 0.313
C -1.2 0.5 0.0 -0.233 -0.353 1.133
C -1.1 0.6 1.6 -1.424 0.109 0.587
C -8.7 2.4 -12.2 -1.635 0.061 -0.791
C -10.4 -6.5 -118.7 -2.898 0.548 -1.424
C 1.8 -2.2 -10.6 -3.984 1.100 -0.536
O 16.6 6.0 142.2 -3.057 0.494 -2.750
C 2.7 -1.3 -1.4 -0.637 -0.462 -1.614
C -1.0 0.5 0.8 0.550 -0.925 -1.066
H 0.0 -0.5 -0.1 3.899 1.631 0.897
H 0.1 0.0 -0.1 2.909 0.919 -0.408
H 0.2 0.0 -0.2 4.413 0.144 0.067
H -0.3 0.0 0.3 2.667 -1.842 0.160
H 0.0 0.2 0.0 1.889 -2.015 1.749
H -0.1 0.1 0.0 -0.070 -0.303 2.202
H 0.1 0.0 0.1 -2.184 0.509 1.242
H -0.4 0.2 0.5 -4.819 1.405 -1.156
H 0.5 -0.4 -0.7 -4.312 0.344 0.178
H 0.9 0.1 -0.5 -3.617 1.953 0.034
H -0.4 0.1 0.3 -0.812 -0.496 -2.679
H 0.1 0.0 -0.4 1.318 -1.333 -1.710

CC(=O)O[C@H](CF)c1ccco1

Energy above the relaxed shape: 36.8 kcal/mol

21
forces, positions
C 64.1 15.1 27.6 -0.831 3.154 0.796
C 120.5 -67.0 66.4 0.106 2.102 0.279
O -97.9 44.2 -39.9 1.311 1.869 0.701
O -37.3 -0.6 -49.3 -0.477 1.161 -0.440
C 70.9 9.9 100.3 0.265 0.061 -1.077
C -89.5 14.7 52.7 -0.294 -0.371 -2.339
F 7.6 45.6 -58.6 -0.133 0.602 -3.200
C -12.5 -47.7 48.2 0.371 -1.018 -0.052
C 38.5 78.8 -69.4 1.236 -1.434 0.973
C 27.7 -41.3 72.2 0.705 -2.523 1.599
C -80.2 -18.0 -24.9 -0.470 -2.776 1.052
O -1.5 -1.0 -18.7 -0.730 -1.857 0.080
H -40.7 -33.2 -27.1 -0.154 3.905 1.399
H -16.3 25.4 -24.5 -1.286 3.574 -0.047
H -0.5 -2.2 10.2 -1.609 2.681 1.374
H -11.0 8.2 -12.3 1.324 0.372 -1.125
H 26.2 -8.8 -18.5 -1.405 -0.477 -2.102
H 19.0 -44.9 -16.7 0.142 -1.251 -2.652
H -14.8 -7.2 4.2 2.219 -0.966 1.112
H -8.1 4.6 -21.4 1.139 -3.010 2.492
H 35.8 25.5 -0.5 -1.321 -3.512 1.196